# Enthalpies of isomers (calculated, gas phase, 298.15 K)

## C8H8N2O2 (±0.5 kcal/mol)

| isomer | enthalpy above the lowest of these (kcal/mol) |
| --- | --- |
| N#CCC(=O)NCc1ccco1 | 0.0 |
| CC(=O)O/N=C/c1ccncc1 | 22.0 |
| CC#C/C=N\OC(=O)CCC#N | 63.2 |
| C#CC/C=N/OC(=O)CCC#N | 67.9 |

## C5H12O2Si (±0.4 kcal/mol)

| isomer | enthalpy above the lowest of these (kcal/mol) |
| --- | --- |
| O[SiH2]OCC1CCC1 | 0.0 |
| C=C[SiH2]OCCCO | 33.7 |

## C6H6F3NO4S (±0.2 kcal/mol)

| isomer | enthalpy above the lowest of these (kcal/mol) |
| --- | --- |
| CS(=O)(=O)[C@H]1C(=O)NC(=O)[C@@H]1C(F)(F)F | 0.0 |
| CS(=O)(=O)[C@H]1C(=O)NC(=O)[C@H]1C(F)(F)F | 7.7 |